# Proton affinities, computed (isolated molecules, 298.15 K, from a machine-learned potential, ±1.9 kJ/mol)

## O=CC=Cc1ccncc1

| ion formed | atom | proton affinity (kJ/mol) |
| --- | --- | --- |
| O=CC=Cc1cc[nH+]cc1 | N | 921.3 |
| [OH+]=CC=Cc1ccncc1 | O | 833.2 |

## O=P(O)(O)C=CBr

| ion formed | atom | proton affinity (kJ/mol) |
| --- | --- | --- |
| OP(O)(=[OH+])C=CBr | O | 851.5 |
| O=P(O)([OH2+])C=CBr | O | 715.5 |

## O=S(=O)(O)OC=CCl

| ion formed | atom | proton affinity (kJ/mol) |
| --- | --- | --- |
| O=S(O)(=[OH+])OC=CCl | O | 733.1 |
| O=S(=O)(O)[OH+]C=CCl | O | 682.1 |
| O=S(=O)([OH2+])OC=CCl | O | 674.1 |